Computed geometry (isolated molecules, Å, at the energy minimum):

26
C11H10FNO3
C 1.5927 0.8802 0.8695
C -1.3144 0.7597 -1.0580
H -0.0772 2.3269 0.6768
C 1.5078 0.7216 2.3946
H 2.9825 -0.6704 0.3710
C -2.6654 -1.1986 -1.1755
C 1.9731 -0.3578 0.0968
H -0.9241 1.6603 -1.5130
H 2.2211 1.7216 0.5849
C -2.2950 -1.5726 0.1022
C 1.9484 -0.1174 -1.3872
H -2.6927 -2.4796 0.5323
H 1.3170 -1.1993 0.3203
N 0.1855 1.0756 2.3939
O 2.0941 -1.2622 -2.0778
O 1.8231 0.9555 -1.9195
C -1.4123 -0.7568 0.8028
C -2.1921 -0.0440 -1.7737
C 0.0786 1.2832 0.9495
F -3.5177 -1.9788 -1.8587
C -0.9134 0.4124 0.2326
H -2.5106 0.2118 -2.7731
H -0.4492 1.2724 3.1501
H -1.1116 -1.0335 1.8039
H 2.0785 -1.0231 -3.0131
O 2.2734 0.4129 3.2682
SMILES: O=C(O)C[C@@H]1C(=O)N[C@@H]1c1ccc(F)cc1

16
C5H7NO3
C 1.7661 0.0762 -0.8884
H 3.3999 -0.3294 -1.6933
C -1.9812 0.1067 0.1322
C -0.3902 0.0701 1.5032
H -0.1533 0.8524 2.2193
H 0.1621 -1.2979 -0.8838
H -0.0359 0.0238 -2.0058
H -0.3891 1.6133 -0.0850
N -1.8129 -0.2757 1.4333
C 0.2967 -0.2195 -0.9963
H 0.2664 -0.7861 1.6518
H -2.4545 -0.6746 2.0970
O -2.9195 0.0815 -0.6194
C -0.5061 0.5386 0.0331
O 2.4751 -0.5663 -1.8360
O 2.2763 0.7870 -0.0619
SMILES: O=C(O)C[C@@H]1CNC1=O